Computed geometry and vibrations (gas phase, Å, at the energy minimum):

C#C[C@@H]1CC[C@@H]2CNCO[C@@]2(C)C1, C11H17NO

30
C11H17NO
H -1.315 -0.610 -1.873
H 2.819 -1.949 -0.381
C 0.126 -0.410 0.682
H 0.078 -2.549 -1.174
C 0.027 1.061 1.117
H -2.028 -0.592 0.511
H -0.079 0.334 -2.673
H 0.654 -2.973 1.249
C -1.134 1.414 -1.113
H -1.350 -1.156 2.038
H -1.327 2.143 -1.898
H 0.762 2.222 -0.545
H -1.215 -2.148 0.582
O 1.171 -0.983 1.482
N 1.944 -2.445 -0.265
C 1.510 -2.311 1.098
C -0.199 2.028 -0.063
H -2.094 1.213 -0.636
H -0.785 1.179 1.835
C -0.710 3.311 0.416
C -1.194 -1.128 0.960
C 0.545 -0.473 -0.791
C 0.949 -1.890 -1.181
H 1.451 0.139 -0.865
C -0.527 0.126 -1.700
C -1.154 4.358 0.818
H 0.953 1.323 1.628
H -1.537 5.283 1.170
H 2.311 -2.608 1.769
H 1.350 -1.907 -2.195

Vibrational wavenumbers, cm⁻¹: 70, 120, 144, 164, 198, 250, 258, 269, 328, 346, 358, 380, 431, 453, 491, 496, 512, 562, 582, 645, 647, 654, 724, 805, 827, 852, 899, 916, 946, 965, 981, 998, 1019, 1037, 1046, 1085, 1112, 1116, 1130, 1157, 1166, 1192, 1214, 1244, 1264, 1279, 1303, 1316, 1322, 1325, 1352, 1360, 1366, 1388, 1393, 1404, 1413, 1417, 1487, 1490, 1494, 1500, 1501, 1516, 1517, 1526, 2171, 3005, 3032, 3034, 3037, 3039, 3052, 3054, 3057, 3074, 3086, 3104, 3111, 3129, 3133, 3136, 3465, 3516
Zero-point energy: 700 kJ/mol
Entropy at 298.15 K (vibrations below 60 cm^-1 counted as 60): 439.9 J/(mol K)
Rotational constants (GHz): 1.695, 0.529, 0.472

C#C[C@@H]1CC[C@@H]2CNCO[C@]2(C)C1, C11H17NO

30
C11H17NO
H -1.316 0.125 2.891
C 1.664 -0.887 -0.704
C 1.093 -1.914 0.296
C -2.539 1.309 0.055
H -2.909 -0.295 1.207
C -1.280 0.683 1.954
C 3.212 -2.083 -2.517
H -0.318 -1.843 1.938
H -1.064 1.723 2.211
C 0.515 -0.127 -1.369
H -0.113 2.792 0.407
O -1.594 0.733 -0.835
C -0.168 0.127 1.060
N -2.599 0.661 1.333
H -3.496 1.229 -0.451
H 1.848 -2.129 1.053
H 0.138 2.620 -1.336
C 2.524 -1.534 -1.693
H 0.787 0.424 1.507
H 0.882 0.490 -2.189
H 2.281 -0.167 -0.159
H -0.187 -0.846 -1.794
C 0.323 2.161 -0.366
H -1.059 -1.688 0.355
H 3.821 -2.562 -3.242
C -0.241 0.745 -0.357
H 1.400 2.129 -0.197
H -2.307 2.365 0.222
H 0.896 -2.847 -0.231
C -0.193 -1.393 0.951

Vibrational wavenumbers, cm⁻¹: 76, 102, 124, 174, 193, 241, 254, 264, 303, 359, 371, 395, 405, 469, 477, 510, 533, 572, 590, 645, 646, 694, 732, 801, 831, 850, 895, 912, 947, 957, 979, 1001, 1005, 1035, 1051, 1066, 1088, 1122, 1135, 1162, 1188, 1191, 1207, 1251, 1257, 1278, 1288, 1312, 1316, 1337, 1342, 1362, 1366, 1386, 1396, 1402, 1407, 1419, 1488, 1492, 1494, 1496, 1498, 1509, 1516, 1520, 2171, 3010, 3026, 3028, 3036, 3036, 3042, 3051, 3057, 3076, 3088, 3101, 3107, 3113, 3126, 3131, 3464, 3520
Zero-point energy: 699 kJ/mol
Entropy at 298.15 K (vibrations below 60 cm^-1 counted as 60): 441.4 J/(mol K)
Rotational constants (GHz): 1.696, 0.538, 0.476

C#C[C@@H]1CC[C@H]2CNCO[C@]2(C)C1, C11H17NO

30
C11H17NO
H 0.248 -1.651 0.325
H 0.898 2.211 -1.294
C -0.201 -0.982 -0.420
H 0.097 1.053 -2.356
C -0.689 1.497 2.995
C -1.640 -0.171 1.447
C 0.179 1.393 -1.327
C 2.140 -0.718 -1.936
H -0.575 -2.630 -1.768
H -1.195 1.886 1.026
C 0.650 0.295 -0.374
H -0.475 -1.074 -2.571
H -1.268 -0.945 2.123
N 1.363 -1.919 -2.075
H -0.795 1.784 -1.040
O 2.006 -0.059 -0.679
C -1.632 -0.711 0.019
C -0.746 1.069 1.597
H -2.653 0.074 1.770
C -0.046 -1.676 -1.767
H -2.213 -1.635 -0.025
H 3.197 -0.955 -2.023
H -0.584 2.108 5.176
H 1.267 1.723 1.115
C 0.671 0.811 1.058
C -0.632 1.818 4.156
H 1.862 -0.037 -2.743
H -2.116 -0.005 -0.661
H 1.724 -2.616 -1.434
H 1.160 0.061 1.683

Vibrational wavenumbers, cm⁻¹: 79, 119, 156, 167, 180, 247, 283, 309, 332, 341, 359, 384, 435, 465, 482, 508, 512, 543, 581, 645, 647, 650, 727, 816, 819, 865, 885, 937, 950, 958, 979, 988, 1020, 1031, 1045, 1080, 1110, 1112, 1133, 1142, 1167, 1186, 1212, 1258, 1266, 1273, 1298, 1313, 1324, 1332, 1351, 1365, 1370, 1385, 1398, 1406, 1414, 1416, 1485, 1490, 1497, 1500, 1503, 1509, 1518, 1529, 2171, 2990, 3030, 3031, 3038, 3040, 3042, 3049, 3057, 3072, 3088, 3093, 3100, 3131, 3134, 3139, 3464, 3514
Zero-point energy: 700 kJ/mol
Entropy at 298.15 K (vibrations below 60 cm^-1 counted as 60): 437.4 J/(mol K)
Rotational constants (GHz): 1.694, 0.528, 0.467